# Reaction enthalpies from bond strengths, calculated (isolated molecules, 298.15 K, bond dissociation enthalpies in kcal/mol, machine-learned potential, ±0.5 kcal/mol)

CC(=O)OCNS(=O)(=O)CBr + hydrogen fluoride (F) -> fluoromethane (CF) + O=COCNS(=O)(=O)CBr: ΔH 22.1 kcal/mol
  broken: C-C in CC(=O)OCNS(=O)(=O)CBr 96.2, F-H in hydrogen fluoride (F) 136.3
  formed: C-F in fluoromethane (CF) 110.3, C-H in O=COCNS(=O)(=O)CBr 100.1